Calculated bonds broken and formed (isolated molecules, 298.15 K, bond dissociation enthalpies in kJ/mol, from a machine-learned potential, ±2 kJ/mol)

CC1CC1NNC(F)(F)F + chlorine (ClCl) → CC1(Cl)CC1NNC(F)(F)F + hydrogen chloride (Cl): ΔH -125 kJ/mol
  broken: C-H in CC1CC1NNC(F)(F)F 448, Cl-Cl in chlorine (ClCl) 242
  formed: C-Cl in CC1(Cl)CC1NNC(F)(F)F 384, H-Cl in hydrogen chloride (Cl) 431